**Geometry and vibrations of CC(=O)N[C@@]1(CF)[C@@H](C(=O)O)[C@H](C(N)=O)CC[C@@]1(N)B(O)O, C11H19BFN3O6, calculated (gas phase, Å, at the energy minimum)**

41
C11H19BFN3O6
C 1.356 -0.706 1.460
H -1.339 0.018 1.571
H 2.945 0.728 1.268
O -0.425 -3.677 1.834
C -0.491 -0.518 -0.282
C 0.339 -1.500 0.619
H -1.733 -2.264 3.202
B -0.541 -2.332 1.670
N 2.658 3.166 -0.886
O -0.111 2.479 -2.041
C 0.495 0.328 -1.136
O 3.136 1.246 -1.995
C -1.384 -1.360 -1.193
H 1.940 -1.414 2.056
O -1.309 -1.663 2.585
N 1.095 -2.373 -0.298
H -2.713 2.743 1.513
H -3.037 1.175 2.266
O -2.586 1.346 -0.959
H 0.531 -3.128 -0.666
H -4.145 1.834 1.037
F -1.974 -2.374 -0.423
H -0.796 -1.839 -1.972
H -2.180 -0.772 -1.631
H 0.818 -0.081 2.174
H 1.859 3.662 -0.533
O -0.739 0.632 -3.142
C -0.163 1.278 -2.114
C 1.485 1.109 -0.271
C 2.281 0.155 0.618
N -1.300 0.314 0.609
H 1.908 -2.768 0.155
H 3.213 3.661 -1.564
H 2.907 -0.463 -0.027
H 1.064 -0.385 -1.735
H 0.937 1.825 0.344
C -2.328 1.113 0.210
H -1.180 1.309 -3.671
C -3.106 1.743 1.340
C 2.479 1.840 -1.161
H 0.132 -4.086 1.171

Frequencies (harmonic, cm-1): 38, 46, 55, 58, 70, 84, 91, 107, 121, 129, 147, 172, 184, 192, 210, 238, 246, 263, 285, 286, 310, 320, 344, 349, 378, 386, 403, 424, 474, 492, 504, 514, 533, 539, 550, 562, 572, 587, 606, 614, 639, 644, 670, 682, 719, 756, 778, 830, 845, 877, 887, 938, 954, 967, 985, 1004, 1011, 1028, 1040, 1043, 1050, 1061, 1066, 1107, 1120, 1133, 1146, 1175, 1187, 1201, 1228, 1263, 1270, 1284, 1300, 1311, 1318, 1331, 1366, 1375, 1382, 1394, 1406, 1410, 1412, 1416, 1434, 1478, 1490, 1498, 1500, 1516, 1582, 1637, 1648, 1753, 1766, 1805, 3021, 3052, 3054, 3059, 3078, 3082, 3107, 3107, 3131, 3161, 3198, 3500, 3574, 3597, 3603, 3697, 3773, 3848, 3874
Zero-point energy: 8.996 eV
Entropy at 298.15 K (vibrations below 60 cm^-1 counted as 60): 653.8 J/(mol K)
Rotational constants (GHz): 0.399, 0.259, 0.212